Reaction energies, computed (isolated molecules, 298.15 K, ±0.03 eV):

| reaction | type | heat of reaction (eV) |
| --- | --- | --- |
| CC(=O)CNS(=O)(=O)c1cccc(N(C)C)c1Cl + hydrogen chloride, Cl ⇌ CC(=O)CNS(=O)(=O)c1cccc(N(C)C)c1 + chlorine, ClCl | reverse of the chlorination of the aromatic ring | 1.028 |
| CCc1ccc([N+](=O)[O-])cc1[N+](=O)[O-] + water, O ⇌ CCc1ccc([N+](=O)[O-])cc1 + nitric acid, O[N+](=O)[O-] | reverse of the nitration of the aromatic ring with nitric acid | 1.104 |
| CC1(CC(N)(O)CCO)CC=CCC1 ⇌ C=C(C)CC(N)(O)CCO + 1,3-butadiene, C=CC=C | reverse of the Diels-Alder reaction with 1,3-butadiene | 1.446 |